A relaxed molecule, computed positions (Å). Atoms in the order of the SMILES, hydrogens last

## Nc1ccc([SiH2]OCOc2ccccc2)cc1

Angles: N1–C2–C3 120°, N1–C2–C17 120°, C3–C2–C17 119°, C2–C3–C4 120°, C3–C4–C5 122°, C4–C5–Si6 121°, C4–C5–C16 117°, Si6–C5–C16 122°, C5–Si6–O7 113°, Si6–O7–C8 123°, O7–C8–O9 113°, C8–O9–C10 118°, O9–C10–C11 115°, O9–C10–C15 124°, C11–C10–C15 120°, C10–C11–C12 120°, C11–C12–C13 120°, C12–C13–C14 119°, C13–C14–C15 121°, C10–C15–C14 119°, C5–C16–C17 122°, C2–C17–C16 120°

32
Nc1ccc([SiH2]OCOc2ccccc2)cc1
N 0.860 -2.016 -3.087
C 0.126 -1.032 -2.428
C 0.405 0.320 -2.638
C -0.266 1.291 -1.909
C -1.239 0.958 -0.960
Si -2.011 2.252 0.105
O -1.579 2.118 1.698
C -0.299 2.419 2.163
O 0.715 1.796 1.418
C 0.832 0.432 1.514
C 1.818 -0.138 0.715
C 2.010 -1.510 0.730
C 1.228 -2.323 1.548
C 0.248 -1.743 2.342
C 0.034 -0.367 2.327
C -1.518 -0.404 -0.778
C -0.850 -1.385 -1.493
H 1.255 -1.729 -3.967
H 0.401 -2.907 -3.157
H 1.160 0.604 -3.359
H -0.014 2.332 -2.074
H -3.477 2.130 0.149
H -1.593 3.578 -0.402
H -0.248 2.119 3.210
H -0.093 3.485 2.064
H 2.409 0.506 0.080
H 2.767 -1.948 0.094
H 1.379 -3.392 1.561
H -0.372 -2.363 2.975
H -0.763 0.059 2.917
H -2.258 -0.711 -0.049
H -1.067 -2.431 -1.316